Geometry and vibrations, computed (gas phase, Å, at the energy minimum)

CN(C)[C@H]1CO[C@@H]2CCCN[C@@H]21, C9H18N2O

30
CN(C)[C@H]1CO[C@@H]2CCCN[C@@H]21 C9H18N2O
H 1.4707 0.6919 3.3167
C 0.5055 0.1902 0.1383
H -2.5470 -0.1701 -2.5234
H -1.2027 -1.5411 -1.6061
H 2.5354 -1.5531 3.0251
H -0.3957 0.3652 1.9397
O -0.4516 -1.9153 0.2761
N 0.4570 0.7005 1.5060
C 1.8579 -1.8307 0.9956
C 0.8136 -1.3080 0.0329
C -0.5747 2.3528 -1.6406
H -1.5545 0.8261 0.2199
C -0.9008 0.2837 -0.4840
H 1.2382 0.7684 -0.4257
C 1.6924 -1.2591 2.3972
H 1.1134 -1.5314 -1.0005
C -1.3295 -1.1960 -0.5739
H -3.0125 1.3443 -1.7209
H 2.8389 -1.5442 0.6062
H -2.3496 -1.3831 -0.2488
C -2.2562 0.8651 -2.3629
H -1.2814 2.8844 -0.9857
C 1.5831 0.2582 2.3233
H 0.4213 2.4636 -1.2212
H 1.8190 -2.9202 0.9985
H -2.2586 1.3698 -3.3271
H 0.7861 -1.6585 2.8577
H -0.5913 2.8242 -2.6216
H 2.4970 0.6767 1.8908
N -0.9235 0.9457 -1.7816

Vibrational wavenumbers, cm⁻¹: 54, 94, 130, 197, 216, 243, 266, 278, 313, 330, 365, 384, 420, 486, 507, 522, 626, 651, 748, 776, 833, 878, 891, 900, 936, 945, 982, 1006, 1053, 1065, 1074, 1075, 1091, 1109, 1114, 1126, 1157, 1165, 1189, 1222, 1235, 1264, 1269, 1273, 1310, 1313, 1333, 1343, 1357, 1370, 1378, 1392, 1395, 1410, 1422, 1445, 1475, 1478, 1488, 1494, 1499, 1501, 1509, 1514, 1517, 1519, 2920, 2939, 2952, 2971, 3005, 3021, 3031, 3035, 3070, 3081, 3087, 3088, 3090, 3092, 3124, 3135, 3144, 3501
Zero-point energy: 171.8 kcal/mol
Entropy at 298.15 K (vibrations below 60 cm^-1 counted as 60): 431.2 J/(mol K)
Rotational constants (GHz): 1.843, 0.649, 0.541

CO[C@H](O)c1ccccc1C(=O)SC, C10H12O3S

26
CO[C@H](O)c1ccccc1C(=O)SC C10H12O3S
C -0.2278 1.1143 -0.5998
C -0.1271 -1.3743 -0.1615
H 1.2375 -4.5668 0.9706
C 0.5028 -3.7691 0.9017
H 0.7610 -1.3947 -2.6684
H -1.9964 0.0418 0.9075
C 0.0619 1.1934 3.0246
O -1.9764 0.9941 1.0895
H -0.8764 0.7771 3.3880
C 0.0746 -0.1854 -1.0392
C -0.0667 2.1708 -1.4872
H 0.0431 2.2795 3.1537
H -0.2870 3.1748 -1.1498
H 0.4880 2.8008 -3.4618
O -1.1200 -1.5572 0.5156
C -0.6781 1.4211 0.8103
H -0.4305 -4.1510 0.5007
O 0.2821 0.8574 1.6661
H 1.0258 0.5029 -4.2256
C 0.3757 1.9618 -2.7899
H -0.6996 2.5066 0.9508
S 1.1954 -2.5343 -0.2051
H 0.8934 0.7790 3.5863
H 0.3300 -3.3306 1.8796
C 0.5351 -0.3900 -2.3394
C 0.6797 0.6779 -3.2174

Vibrational wavenumbers, cm⁻¹: 43, 74, 84, 97, 116, 124, 132, 181, 195, 241, 244, 263, 313, 345, 375, 403, 498, 554, 572, 592, 652, 664, 680, 708, 744, 777, 780, 855, 896, 951, 974, 981, 989, 995, 1007, 1064, 1093, 1132, 1142, 1180, 1186, 1220, 1234, 1242, 1286, 1317, 1349, 1355, 1401, 1468, 1472, 1478, 1485, 1491, 1496, 1521, 1526, 1623, 1650, 1698, 3013, 3022, 3065, 3096, 3149, 3166, 3168, 3180, 3190, 3199, 3211, 3660
Zero-point energy: 129.1 kcal/mol
Entropy at 298.15 K (vibrations below 60 cm^-1 counted as 60): 497.9 J/(mol K)
Rotational constants (GHz): 0.714, 0.588, 0.372

CO[C@H]1CS[C@H](P(C)C)[C@H]1CNC(C)=O, C10H20NO2PS

35
CO[C@H]1CS[C@H](P(C)C)[C@H]1CNC(C)=O C10H20NO2PS
H -4.1737 1.8857 1.9736
H 2.6913 -2.6211 -0.1645
C 1.8477 2.7074 -1.7218
H -1.9840 -1.5412 0.2420
P 0.4213 2.0278 -0.7918
H 1.6307 -4.2006 -1.1897
H 1.9027 1.9626 1.1613
H 2.2945 -1.7385 1.3180
C 2.0905 -1.8158 0.2514
C -2.4870 0.6708 1.5265
H 0.1908 2.0680 1.6336
C -3.0930 2.0000 1.9036
H -0.0143 -4.5053 -0.5888
H 0.5536 -0.0810 -1.9219
C 0.7886 0.2159 -0.8968
H 2.8021 2.4004 -1.2932
H 0.0830 -0.2850 1.0828
S 2.5283 -0.2490 -0.5731
O 0.3270 -2.5778 -1.2620
H -2.7197 2.2875 2.8820
H 1.0170 3.4985 1.0180
C -0.0395 -0.6514 0.0598
H -2.8715 2.7802 1.1775
C 0.9400 2.4154 0.9226
H 1.7975 2.3755 -2.7585
H 0.2778 -4.2882 -2.3293
H 1.7862 3.7951 -1.7122
H -1.6947 -0.7905 -1.3269
H -2.2078 1.3178 -0.3844
C -1.5333 -0.6848 -0.2563
H 0.1753 -2.6791 0.7894
C 0.5992 -2.0301 0.0132
C 0.5739 -3.9645 -1.3360
O -2.2728 -0.2066 2.3487
N -2.2275 0.5020 0.2035

Vibrational wavenumbers, cm⁻¹: 30, 44, 52, 58, 67, 77, 82, 118, 141, 161, 184, 187, 203, 217, 224, 256, 282, 297, 323, 338, 352, 407, 452, 473, 498, 561, 630, 642, 661, 696, 712, 734, 761, 817, 839, 846, 864, 890, 922, 931, 962, 970, 1004, 1017, 1043, 1058, 1094, 1109, 1136, 1138, 1185, 1187, 1210, 1215, 1233, 1259, 1290, 1299, 1313, 1322, 1330, 1346, 1370, 1388, 1403, 1413, 1463, 1468, 1475, 1477, 1478, 1479, 1483, 1486, 1497, 1505, 1516, 1558, 1737, 2999, 3004, 3028, 3029, 3040, 3053, 3055, 3063, 3072, 3076, 3119, 3120, 3122, 3125, 3128, 3131, 3131, 3142, 3156, 3620
Zero-point energy: 186.1 kcal/mol
Entropy at 298.15 K (vibrations below 60 cm^-1 counted as 60): 589.9 J/(mol K)
Rotational constants (GHz): 0.544, 0.410, 0.275